Computed vibrations (gas phase, harmonic)

CO/C=C\[C@](C)(CCO)c1ccccc1, C13H18O2:

Vibrational wavenumbers, cm⁻¹: 30, 52, 78, 96, 113, 132, 150, 189, 200, 237, 242, 284, 295, 306, 339, 391, 414, 422, 476, 523, 550, 565, 592, 628, 685, 714, 739, 766, 778, 839, 861, 905, 914, 931, 937, 990, 991, 1004, 1012, 1018, 1050, 1054, 1088, 1105, 1112, 1128, 1148, 1172, 1184, 1196, 1207, 1212, 1226, 1279, 1300, 1312, 1335, 1358, 1376, 1403, 1421, 1424, 1443, 1476, 1480, 1486, 1500, 1501, 1502, 1507, 1513, 1533, 1627, 1650, 1716, 3022, 3025, 3026, 3036, 3072, 3086, 3098, 3106, 3118, 3144, 3162, 3174, 3174, 3182, 3192, 3200, 3207, 3795
Zero-point energy: 179.0 kcal/mol
Entropy at 298.15 K (vibrations below 60 cm^-1 counted as 60): 511.4 J/(mol K)
Rotational constants (GHz): 0.750, 0.525, 0.443

C/C(=C\c1ccc(C)cc1)CC(=O)O, C12H14O2:

Vibrational wavenumbers, cm⁻¹: 28, 34, 39, 43, 82, 94, 174, 188, 221, 268, 310, 339, 374, 393, 417, 464, 494, 521, 525, 602, 647, 656, 677, 724, 776, 809, 847, 854, 858, 890, 912, 961, 970, 988, 1009, 1040, 1049, 1062, 1064, 1130, 1157, 1203, 1210, 1220, 1242, 1254, 1310, 1319, 1341, 1384, 1407, 1417, 1423, 1439, 1456, 1496, 1497, 1499, 1502, 1553, 1613, 1663, 1714, 1819, 3032, 3038, 3041, 3093, 3096, 3104, 3127, 3134, 3140, 3166, 3171, 3183, 3197, 3774
Zero-point energy: 145.8 kcal/mol
Entropy at 298.15 K (vibrations below 60 cm^-1 counted as 60): 500.3 J/(mol K)
Rotational constants (GHz): 2.312, 0.259, 0.247